Computed proton affinities (isolated molecules, 298.15 K, machine-learned potential, ±0.019 eV)

C=CCC=COC(C)=O

ion formed: atom; proton affinity (eV)
- C=CCC=COC(C)=[OH+]: O; 8.653
- C=CCC=C[OH+]C(C)=O: O; 7.720

C=CCC=CSC

- C=CCC=C[SH+]C: S; 8.769

C=CCC=O

- C=CCC=[OH+]: O; 8.289

C=CCCC(C)=O

- C=CCCC(C)=[OH+]: O; 8.854